Bond dissociation enthalpy by substituent, calculated (gas phase, 298.15 K, ±2 kJ/mol)

substituent,molecule,product,bond dissociation enthalpy (kJ/mol)
bromo,CC(=O)OCC(Br)CO,[CH2]C(Br)COC(C)=O + [OH],398
isopropyl,CC(=O)OCC(CO)C(C)C,[CH2]C(COC(C)=O)C(C)C + [OH],404
2-furyl,CC(=O)OCC(CO)c1ccco1,[CH2]C(COC(C)=O)c1ccco1 + [OH],406
methyl,CC(=O)OCC(C)CO,[CH2]C(C)COC(C)=O + [OH],407
H,CC(=O)OCCCO,[CH2]CCOC(C)=O + [OH],408
cyano,CC(=O)OCC(C#N)CO,[CH2]C(C#N)COC(C)=O + [OH],410